A distorted molecule, calculated positions (Å), relaxed positions (Å), forces (eV/Å, ±0.009) and work on the way back, half of force times distance (eV). Atoms in the order of the SMILES, hydrogens last

C#CC(=C=O)Cc1ccc(F)cc1

atom  x (Å)   y (Å)   z (Å)   x0 (Å)  y0 (Å)  z0 (Å)  Fx (eV/Å)  Fy (eV/Å)  Fz (eV/Å)  work (eV)
C1    1.341   2.977   0.835   1.297   3.052   0.760   -2.649     6.137      1.237      0.242
C2    1.635   1.894   0.437   1.687   1.963   0.412   -1.809     4.395      1.896      0.081
C3    1.959   0.790   -0.068  2.083   0.679   -0.047  5.325      -9.132     -1.903     0.817
C4    3.228   0.144   0.779   3.183   0.130   0.444   -18.455    8.057      -4.457     1.105
O5    4.146   -0.346  0.823   4.143   -0.377  0.852   15.019     -7.481     1.449      0.114
C6    1.155   -0.170  -1.152  1.253   -0.086  -1.067  0.134      4.413      2.082      0.280
C7    -0.305  -0.365  -0.521  -0.111  -0.440  -0.536  24.738     -16.938    3.826      3.006
C8    -0.363  -1.538  0.295   -0.294  -1.587  0.235   -0.511     -1.570     0.259      0.013
C9    -1.664  -1.877  0.795   -1.540  -1.909  0.756   4.746      0.456      -1.396     0.314
C10   -2.653  -1.003  0.315   -2.601  -1.060  0.495   0.356      -1.074     1.997      0.220
F11   -3.780  -1.282  0.939   -3.811  -1.365  0.993   -2.337     0.414      -0.088     0.017
C12   -2.448  0.137   -0.435  -2.460  0.088   -0.261  -4.681     -3.016     3.176      0.378
C13   -1.178  0.267   -0.746  -1.203  0.391   -0.775  -18.010    21.593     -9.546     1.702
H14   0.868   4.039   1.017   0.962   4.007   1.079   1.553      -2.998     -0.237     0.114
H15   1.860   -0.967  -1.288  1.790   -0.991  -1.353  -0.498     -0.995     -0.247     0.037
H16   1.156   0.537   -2.077  1.156   0.531   -1.961  -0.279     -1.421     1.483      0.090
H17   0.600   -2.214  0.401   0.547   -2.239  0.435   -2.253     1.550      0.126      0.042
H18   -1.611  -2.708  1.515   -1.697  -2.797  1.350   -1.355     0.544      -0.526     0.077
H19   -3.304  0.775   -0.443  -3.315  0.722   -0.441  0.061      0.696      -0.722     -0.020
H20   -1.177  1.530   -1.436  -1.072  1.287   -1.366  0.903      -3.629     1.594      0.544

Sum of the work: 9.176 eV. Energy above the relaxed shape: 9.640 eV